Computed conformers (gas phase, atoms numbered as in the SMILES, hydrogens last, ±0.1 kcal/mol):

Cc1nnc([N+](=O)[O-])c2c(NN)cc(Br)c(C)c12:

conformer: shape | relative energy (kcal/mol)
1: N4-C5-N6-O7 101°; C9-C10-N11-N12 178°; C10-N11-N12-H23 -99°; hydrogen bond N11-H···O7 1.99 Å | 0.00
2: N4-C5-N6-O7 -71°; C9-C10-N11-N12 177°; C10-N11-N12-H23 -44°; hydrogen bond N11-H···O8 1.96 Å | 1.61
3: N4-C5-N6-O7 -75°; C9-C10-N11-N12 -64°; C10-N11-N12-H23 -95° | 3.84

Cc1nnc2c(n1)[C@](C)(B(O)OCO)CCC2:

1: C6-C8-B10-O11 34°; C8-B10-O11-H24 -6°; C8-B10-O12-C13 -176°; B10-O12-C13-O14 63°; O12-C13-O14-H27 -72°; hydrogen bond O11-H···N7 1.88 Å; hydrogen bond O14-H···O11 2.18 Å | 0.00
2: C6-C8-B10-O11 33°; C8-B10-O11-H24 -5°; C8-B10-O12-C13 -169°; B10-O12-C13-O14 94°; O12-C13-O14-H27 66°; hydrogen bond O11-H···N7 1.90 Å | 2.16
3: C6-C8-B10-O11 -64°; C8-B10-O11-H24 -170°; C8-B10-O12-C13 -167°; B10-O12-C13-O14 -58°; O12-C13-O14-H27 -67°; hydrogen bond O11-H···O14 2.05 Å | 5.57
4: C6-C8-B10-O11 -57°; C8-B10-O11-H24 179°; C8-B10-O12-C13 180°; B10-O12-C13-O14 177°; O12-C13-O14-H27 60° | 9.79

Cc1nnc2cccc([C@H](CCCO)C3CCNCC3)c2n1:

1: C8-C9-C10-C11 61°; C9-C10-C11-C12 58°; C10-C11-C12-C13 177°; C11-C12-C13-O14 -63°; C12-C13-O14-H36 -179°; C10 on C15 equatorial | 0.00
2: C8-C9-C10-C11 94°; C9-C10-C11-C12 -70°; C10-C11-C12-C13 176°; C11-C12-C13-O14 179°; C12-C13-O14-H36 178°; C10 on C15 equatorial | 1.62
3: C8-C9-C10-C11 33°; C9-C10-C11-C12 81°; C10-C11-C12-C13 -66°; C11-C12-C13-O14 -62°; C12-C13-O14-H36 178°; C10 on C15 equatorial | 1.75
4: C8-C9-C10-C11 30°; C9-C10-C11-C12 66°; C10-C11-C12-C13 -177°; C11-C12-C13-O14 -64°; C12-C13-O14-H36 68°; C10 on C15 equatorial | 1.76
5: C8-C9-C10-C11 -139°; C9-C10-C11-C12 51°; C10-C11-C12-C13 -160°; C11-C12-C13-O14 69°; C12-C13-O14-H36 -25°; C10 on C15 equatorial; hydrogen bond O14-H···N22 2.19 Å | 1.88

Cc1nncc(C(=O)OC#N)n1:

1: C5-C6-C7-O8 -1°; C6-C7-O9-C10 180° | 0.00
2: C5-C6-C7-O8 -179°; C6-C7-O9-C10 -180° | 1.21
3: C5-C6-C7-O8 -30°; C6-C7-O9-C10 -26° | 3.63

Cc1nncc(/C=N\c2nnno2)c1OC(F)(F)F:

1: C5-C6-C7-N8 138°; C7-N8-C9-N10 -54°; C6-C14-O15-C16 -88°; C14-O15-C16-F17 62° | 0.00
2: C5-C6-C7-N8 -43°; C7-N8-C9-N10 -59°; C6-C14-O15-C16 -86°; C14-O15-C16-F17 -54° | 0.83
3: C5-C6-C7-N8 -45°; C7-N8-C9-N10 -63°; C6-C14-O15-C16 97°; C14-O15-C16-F17 -63° | 1.57
4: C5-C6-C7-N8 -47°; C7-N8-C9-N10 94°; C6-C14-O15-C16 -88°; C14-O15-C16-F17 -57° | 1.64

Cc1nncc(N(C)CC(=O)O)n1:

1: C5-C6-N7-C8 15°; C6-N7-C9-C10 -76°; N7-C9-C10-O11 -4°; C9-C10-O12-H23 179° | 0.00
2: C5-C6-N7-C8 13°; C6-N7-C9-C10 -72°; N7-C9-C10-O11 169°; C9-C10-O12-H23 -180° | 1.17
3: C5-C6-N7-C8 10°; C6-N7-C9-C10 -87°; N7-C9-C10-O11 -113°; C9-C10-O12-H23 -1°; hydrogen bond O12-H···N13 1.84 Å | 1.29
4: C5-C6-N7-C8 -169°; C6-N7-C9-C10 -68°; N7-C9-C10-O11 162°; C9-C10-O12-H23 -180° | 2.45